**Conformers, calculated (gas phase, atoms numbered as in the SMILES, hydrogens last, from a machine-learned potential, ±0.4 kJ/mol)**

O=C(O)[C@H](/N=C/n1cccn1)O[C@@H]1CC[C@H](/C=C\C2CCC2)CC1:

| conformer | shape | relative energy (kJ/mol) |
| --- | --- | --- |
| 1 | O1-C2-O3-H25 1°; O1-C2-C4-N5 34°; C2-C4-N5-C6 -96°; N5-C6-N7-C8 1°; C2-C4-O12-C13 -105°; O12 on C13 axial; C17 on C16 equatorial | 0.00 |
| 2 | O1-C2-O3-H25 -177°; O1-C2-C4-N5 165°; C2-C4-N5-C6 -133°; N5-C6-N7-C8 1°; C2-C4-O12-C13 -120°; hydrogen bond O3-H···N5 1.95 Å | 12.44 |
| 3 | O1-C2-O3-H25 0°; O1-C2-C4-N5 -122°; C2-C4-N5-C6 -119°; N5-C6-N7-C8 -1°; C2-C4-O12-C13 -108° | 26.07 |
| 4 | O1-C2-O3-H25 -1°; O1-C2-C4-N5 127°; C2-C4-N5-C6 131°; N5-C6-N7-C8 -2°; C2-C4-O12-C13 64° | 30.46 |

O=C(O)[C@H](Nc1ccccc1Cl)c1cncc2ccccc12:

| conformer | shape | relative energy (kJ/mol) |
| --- | --- | --- |
| 1 | O1-C2-O3-H23 1°; O1-C2-C4-N5 1°; C2-C4-N5-C6 154°; C4-N5-C6-C7 18°; C2-C4-C13-C14 -111° | 0.00 |
| 2 | O1-C2-O3-H23 2°; O1-C2-C4-N5 16°; C2-C4-N5-C6 -165°; C4-N5-C6-C7 -30°; C2-C4-C13-C14 -111° | 0.21 |
| 3 | O1-C2-O3-H23 2°; O1-C2-C4-N5 22°; C2-C4-N5-C6 58°; C4-N5-C6-C7 18°; C2-C4-C13-C14 -116° | 5.44 |
| 4 | O1-C2-O3-H23 -179°; O1-C2-C4-N5 -179°; C2-C4-N5-C6 105°; C4-N5-C6-C7 -36°; C2-C4-C13-C14 -118° | 10.31 |

O=C(O)[C@](O)([C@H]1NCSC[C@@H]1Nc1ncccn1)n1cnnn1:

| conformer | shape | relative energy (kJ/mol) |
| --- | --- | --- |
| 1 | O1-C2-O3-H24 179°; O1-C2-C4-O5 -174°; C2-C4-O5-H25 177°; C2-C4-C6-N7 49°; C10-C11-N12-C13 145°; C4 on C6 equatorial; N12 on C11 equatorial; hydrogen bond O3-H···O5 1.91 Å; hydrogen bond O5-H···N14 1.74 Å | 0.00 |
| 2 | O1-C2-O3-H24 -2°; O1-C2-C4-O5 -175°; C2-C4-O5-H25 73°; C2-C4-C6-N7 47°; C10-C11-N12-C13 -65°; C4 on C6 equatorial; N12 on C11 equatorial | 21.42 |
| 3 | O1-C2-O3-H24 159°; O1-C2-C4-O5 -54°; C2-C4-O5-H25 30°; C2-C4-C6-N7 42°; C10-C11-N12-C13 79°; C4 on C6 equatorial; N12 on C11 equatorial; hydrogen bond O3-H···N7 1.71 Å; hydrogen bond O5-H···O1 2.22 Å | 21.57 |
| 4 | O1-C2-O3-H24 -174°; O1-C2-C4-O5 161°; C2-C4-O5-H25 151°; C2-C4-C6-N7 -66°; C10-C11-N12-C13 144°; C4 on C6 equatorial; N12 on C11 equatorial; hydrogen bond O3-H···O5 1.95 Å; hydrogen bond O5-H···N23 2.10 Å; hydrogen bond N7-H···O1 2.18 Å | 25.77 |
| 5 | O1-C2-O3-H24 3°; O1-C2-C4-O5 168°; C2-C4-O5-H25 41°; C2-C4-C6-N7 -80°; C10-C11-N12-C13 82°; C4 on C6 equatorial; N12 on C11 equatorial; hydrogen bond N12-H···O5 2.08 Å | 27.33 |

O=C(O)[C@](O)([C@@H]1NCSC[C@H]1Nc1ncccn1)n1cnnn1:

| conformer | shape | relative energy (kJ/mol) |
| --- | --- | --- |
| 1 | O1-C2-O3-H24 172°; O1-C2-C4-O5 -24°; C2-C4-O5-H25 18°; C2-C4-C6-N7 -47°; C10-C11-N12-C13 -89°; C4 on C6 equatorial; N12 on C11 equatorial; hydrogen bond O3-H···N7 1.64 Å; hydrogen bond O5-H···O1 1.89 Å; hydrogen bond N7-H···N23 2.29 Å; hydrogen bond N12-H···O5 2.02 Å | 0.00 |
| 2 | O1-C2-O3-H24 -2°; O1-C2-C4-O5 -115°; C2-C4-O5-H25 -160°; C2-C4-C6-N7 -44°; C10-C11-N12-C13 -111°; C4 on C6 equatorial; N12 on C11 equatorial; hydrogen bond N7-H···N23 2.22 Å | 13.27 |
| 3 | O1-C2-O3-H24 -3°; O1-C2-C4-O5 -107°; C2-C4-O5-H25 -110°; C2-C4-C6-N7 90°; C10-C11-N12-C13 -99°; C4 on C6 equatorial; N12 on C11 equatorial; hydrogen bond O5-H···N7 1.89 Å | 17.74 |
| 4 | O1-C2-O3-H24 -2°; O1-C2-C4-O5 -105°; C2-C4-O5-H25 -112°; C2-C4-C6-N7 92°; C10-C11-N12-C13 -90°; C4 on C6 equatorial; N12 on C11 equatorial; hydrogen bond O5-H···N7 1.88 Å; hydrogen bond N12-H···N23 2.26 Å | 18.01 |
| 5 | O1-C2-O3-H24 4°; O1-C2-C4-O5 35°; C2-C4-O5-H25 -23°; C2-C4-C6-N7 -39°; C10-C11-N12-C13 -88°; C4 on C6 equatorial; N12 on C11 equatorial; hydrogen bond O5-H···O1 2.06 Å; hydrogen bond N12-H···O5 2.13 Å | 22.01 |

O=C(O)[C@](O)(CCNc1ncns1)C(F)(F)F:

| conformer | shape | relative energy (kJ/mol) |
| --- | --- | --- |
| 1 | O1-C2-O3-H18 -176°; O1-C2-C4-O5 167°; C2-C4-O5-H19 -123°; C2-C4-C6-C7 59°; C4-C6-C7-N8 131°; hydrogen bond O3-H···O5 1.88 Å; hydrogen bond O5-H···N10 1.81 Å | 0.00 |
| 2 | O1-C2-O3-H18 1°; O1-C2-C4-O5 -8°; C2-C4-O5-H19 13°; C2-C4-C6-C7 68°; C4-C6-C7-N8 -61°; hydrogen bond O5-H···O1 2.02 Å | 7.89 |
| 3 | O1-C2-O3-H18 -2°; O1-C2-C4-O5 -9°; C2-C4-O5-H19 20°; C2-C4-C6-C7 58°; C4-C6-C7-N8 73°; hydrogen bond O5-H···O1 2.04 Å; hydrogen bond N8-H···O5 2.12 Å | 8.63 |
| 4 | O1-C2-O3-H18 -178°; O1-C2-C4-O5 172°; C2-C4-O5-H19 -178°; C2-C4-C6-C7 149°; C4-C6-C7-N8 71°; hydrogen bond O3-H···O5 1.86 Å; hydrogen bond O5-H···N10 1.78 Å | 9.67 |
| 5 | O1-C2-O3-H18 0°; O1-C2-C4-O5 169°; C2-C4-O5-H19 47°; C2-C4-C6-C7 81°; C4-C6-C7-N8 -49° | 13.38 |

O=C(O)[C@](O)(c1ncc[nH]1)C1CC1:

| conformer | shape | relative energy (kJ/mol) |
| --- | --- | --- |
| 1 | O1-C2-O3-H14 167°; O1-C2-C4-O5 -19°; C2-C4-O5-H15 13°; C2-C4-C6-N7 -49°; C2-C4-C11-C12 -79°; hydrogen bond O3-H···N7 1.84 Å; hydrogen bond O5-H···O1 1.99 Å | 0.00 |
| 2 | O1-C2-O3-H14 169°; O1-C2-C4-O5 -24°; C2-C4-O5-H15 18°; C2-C4-C6-N7 -46°; C2-C4-C11-C12 84°; hydrogen bond O3-H···N7 1.83 Å; hydrogen bond O5-H···O1 2.03 Å | 2.51 |
| 3 | O1-C2-O3-H14 -177°; O1-C2-C4-O5 176°; C2-C4-O5-H15 -128°; C2-C4-C6-N7 135°; C2-C4-C11-C12 -89°; hydrogen bond O3-H···O5 1.90 Å; hydrogen bond O5-H···N7 2.02 Å | 4.64 |
| 4 | O1-C2-O3-H14 -175°; O1-C2-C4-O5 173°; C2-C4-O5-H15 -135°; C2-C4-C6-N7 141°; C2-C4-C11-C12 162°; hydrogen bond O3-H···O5 1.88 Å; hydrogen bond O5-H···N7 2.08 Å; hydrogen bond N10-H···O1 2.21 Å | 9.46 |